Bond dissociation enthalpies (calculated, gas phase, 298.15 K, some bonds left out, machine-learned potential, ±0.5 kcal/mol)

**CC(=O)Oc1c[nH]c(Cl)n1**

bond	radicals formed	bond dissociation enthalpy (kcal/mol)
C-C	[CH3] (methyl radical) + O=[C]Oc1c[nH]c(Cl)n1	95.5
C-O	C[C]=O (acetyl radical) + [O]c1c[nH]c(Cl)n1	70.5
C-O	CC([O])=O + Clc1n[c]c[nH]1	105.7
C-Cl	CC(=O)Oc1c[nH][c]n1 + [Cl] (chlorine atom)	99.3
C-H	[CH2]C(=O)Oc1c[nH]c(Cl)n1 + [H] (hydrogen atom)	98.1
C-H	CC(=O)Oc1[c][nH]c(Cl)n1 + [H] (hydrogen atom)	121.8
N-H	CC(=O)OC1=C[N]C(Cl)=N1 + [H] (hydrogen atom)	88.7

**N#CCSC(=O)Cc1cccs1**

bond	radicals formed	bond dissociation enthalpy (kcal/mol)
C-C	[C]#N + [CH2]SC(=O)Cc1cccs1	111.4
C-S	[CH2]C#N + O=C([S])Cc1cccs1	65.3
C-S	N#CC[S] + O=[C]Cc1cccs1	76.9
C-C	N#CCS[C]=O + [CH2]c1cccs1	69.4
C-C	[CH2]C(=O)SCC#N + [c]1cccs1	102.5
C-H	N#C[CH]SC(=O)Cc1cccs1 + [H] (hydrogen atom)	88.2
C-H	N#CCSC(=O)[CH]c1cccs1 + [H] (hydrogen atom)	78.3
C-H	N#CCSC(=O)Cc1[c]ccs1 + [H] (hydrogen atom)	115.7
C-H	N#CCSC(=O)Cc1c[c]cs1 + [H] (hydrogen atom)	115.8
C-H	N#CCSC(=O)Cc1cc[c]s1 + [H] (hydrogen atom)	117.9

**COC(C)CCc1ccccc1**

bond	radicals formed	bond dissociation enthalpy (kcal/mol)
C-O	[CH3] (methyl radical) + CC([O])CCc1ccccc1	84.2
C-O	C[O] (methoxy radical) + C[CH]CCc1ccccc1	87.3
C-C	CO[CH]CCc1ccccc1 + [CH3] (methyl radical)	86.5
C-C	C[CH]OC + [CH2]Cc1ccccc1	86.9
C-C	[CH2]C(C)OC + [CH2]c1ccccc1 (benzyl radical)	79.6
C-C	[CH2]CC(C)OC + [c]1ccccc1 (phenyl radical)	103.7
C-H	[CH2]OC(C)CCc1ccccc1 + [H] (hydrogen atom)	95.2
C-H	CO[C](C)CCc1ccccc1 + [H] (hydrogen atom)	95.7
C-H	[CH2]C(CCc1ccccc1)OC + [H] (hydrogen atom)	101.8
C-H	COC(C)[CH]Cc1ccccc1 + [H] (hydrogen atom)	100.6
C-H	COC(C)C[CH]c1ccccc1 + [H] (hydrogen atom)	89.3
C-H	COC(C)CCc1[c]cccc1 + [H] (hydrogen atom)	112.9
C-H	COC(C)CCc1c[c]ccc1 + [H] (hydrogen atom)	112.3
C-H	COC(C)CCc1cc[c]cc1 + [H] (hydrogen atom)	112.8

**C=CCC(N)C[SiH3]**

bond	radicals formed	bond dissociation enthalpy (kcal/mol)
C-C	[CH]=C (vinyl radical) + [CH2]C(N)C[SiH3]	100.8
C-C	[CH2]C=C (allyl radical) + N[CH]C[SiH3]	67.7
C-N	C=CC[CH]C[SiH3] + [NH2] (amino radical)	84.7
C-C	C=CC[CH]N + [CH2][SiH3]	79.7
C-Si	[CH2]C(N)CC=C + [SiH3]	87.0
C-H	[CH]=CCC(N)C[SiH3] + [H] (hydrogen atom)	111.1
C-H	C=[C]CC(N)C[SiH3] + [H] (hydrogen atom)	107.3
C-H	C=C[CH]C(N)C[SiH3] + [H] (hydrogen atom)	86.8
C-H	C=CC[C](N)C[SiH3] + [H] (hydrogen atom)	89.8
N-H	C=CCC([NH])C[SiH3] + [H] (hydrogen atom)	100.4
C-H	C=CCC(N)[CH][SiH3] + [H] (hydrogen atom)	97.3
Si-H	C=CCC(N)C[SiH2] + [H] (hydrogen atom)	92.3

**O=Cc1cncc(S)c1**

bond	radicals formed	bond dissociation enthalpy (kcal/mol)
C-C	[CH]=O (formyl radical) + Sc1c[c]cnc1	98.3
C-S	O=Cc1c[c]cnc1 + [SH] (sulfanyl radical)	87.8
C-H	O=[C]c1cncc(S)c1 + [H] (hydrogen atom)	91.3
C-H	O=Cc1[c]ncc(S)c1 + [H] (hydrogen atom)	108.2
C-H	O=Cc1cn[c]c(S)c1 + [H] (hydrogen atom)	107.3
S-H	O=Cc1cncc([S])c1 + [H] (hydrogen atom)	82.0
C-H	O=Cc1[c]c(S)cnc1 + [H] (hydrogen atom)	114.0

**C=C(C=Cc1ccccc1)c1ccncc1**

bond	radicals formed	bond dissociation enthalpy (kcal/mol)
C-C	C=[C]c1ccncc1 + [CH]=Cc1ccccc1	108.4
C-C	[CH]=CC(=C)c1ccncc1 + [c]1ccccc1 (phenyl radical)	117.7
C-C	C=[C]C=Cc1ccccc1 + [c]1ccncc1	101.7
C-H	[CH]=C(C=Cc1ccccc1)c1ccncc1 + [H] (hydrogen atom)	112.8
C-H	C=C([C]=Cc1ccccc1)c1ccncc1 + [H] (hydrogen atom)	101.6
C-H	C=C(C=[C]c1ccccc1)c1ccncc1 + [H] (hydrogen atom)	104.2
C-H	C=C(C=Cc1[c]cccc1)c1ccncc1 + [H] (hydrogen atom)	111.9
C-H	C=C(C=Cc1c[c]ccc1)c1ccncc1 + [H] (hydrogen atom)	112.6
C-H	C=C(C=Cc1cc[c]cc1)c1ccncc1 + [H] (hydrogen atom)	113.0
C-H	C=C(C=Cc1ccccc1)c1[c]cncc1 + [H] (hydrogen atom)	113.6
C-H	C=C(C=Cc1ccccc1)c1c[c]ncc1 + [H] (hydrogen atom)	107.1

**CC(C)Oc1onnc1NC(=O)c1cc(C#N)cnn1**

bond	radicals formed	bond dissociation enthalpy (kcal/mol)
C-C	[CH3] (methyl radical) + C[CH]Oc1onnc1NC(=O)c1cc(C#N)cnn1	91.2
C-O	C[CH]C (isopropyl radical) + N#Cc1cnnc(C(=O)Nc2nnoc2[O])c1	56.9
C-N	CC(C)Oc1onnc1[NH] + N#Cc1cnnc([C]=O)c1	85.2
C-C	CC(C)Oc1onnc1N[C]=O + N#Cc1c[c]nnc1	102.8
C-C	CC(C)Oc1onnc1NC(=O)c1c[c]cnn1 + [C]#N	128.3
C-H	[CH2]C(C)Oc1onnc1NC(=O)c1cc(C#N)cnn1 + [H] (hydrogen atom)	103.0
C-H	C[C](C)Oc1onnc1NC(=O)c1cc(C#N)cnn1 + [H] (hydrogen atom)	98.6
C-H	CC(C)Oc1onnc1NC(=O)c1[c]c(C#N)cnn1 + [H] (hydrogen atom)	116.3
C-H	CC(C)Oc1onnc1NC(=O)c1cc(C#N)[c]nn1 + [H] (hydrogen atom)	111.1

**CC(C)C1CCN(CO)C(=O)C1**

bond	radicals formed	bond dissociation enthalpy (kcal/mol)
C-C	[CH3] (methyl radical) + C[CH]C1CCN(CO)C(=O)C1	87.5
C-C	C[CH]C (isopropyl radical) + O=C1C[CH]CCN1CO	86.3
C-N	CC(C)C1CC[N]C(=O)C1 + [CH2]O	95.4
C-O	[CH2]N1CCC(C(C)C)CC1=O + [OH] (hydroxyl radical)	92.8
C-H	[CH2]C(C)C1CCN(CO)C(=O)C1 + [H] (hydrogen atom)	101.4
C-H	C[C](C)C1CCN(CO)C(=O)C1 + [H] (hydrogen atom)	96.7
C-H	CC(C)[C]1CCN(CO)C(=O)C1 + [H] (hydrogen atom)	97.2
C-H	CC(C)C1[CH]CN(CO)C(=O)C1 + [H] (hydrogen atom)	99.7
C-H	CC(C)C1C[CH]N(CO)C(=O)C1 + [H] (hydrogen atom)	91.4
C-H	CC(C)C1CCN([CH]O)C(=O)C1 + [H] (hydrogen atom)	92.8
O-H	CC(C)C1CCN(C[O])C(=O)C1 + [H] (hydrogen atom)	107.3
C-H	CC(C)C1[CH]C(=O)N(CO)CC1 + [H] (hydrogen atom)	93.5